**Reaction thermochemistry, calculated (gas phase, 298.15 K, ±0.9 kcal/mol)**

reaction: heat of reaction (kcal/mol), Gibbs energy of reaction (kcal/mol)
O=C(C=CCCc1ccccc1)CC1CC1 + CO ⇌ COC(O)(C=CCCc1ccccc1)CC1CC1: -7.1, 6.5
O=C(C=CCCc1ccccc1)CC1CC1 + BrBr ⇌ O=C(CC1CC1)C(Br)C(Br)CCc1ccccc1: -24.9, -13.0
O=C(C=CCCc1ccccc1)CC1CC1 + Br ⇌ O=C(CC(Br)CCc1ccccc1)CC1CC1: -15.7, -4.8
O=C(C=CCCc1ccccc1)CC1CC1 + O[N+](=O)[O-] ⇌ O=C(C=CCCc1cccc([N+](=O)[O-])c1)CC1CC1 + O: -29.3, -27.5